## Molecules in contact, computed (isolated molecules, best geometry found, against the relaxed molecules far apart, ±0.1 kcal/mol)

pair                                   interaction energy (kcal/mol)  closest contact
C#CCC1C=C1 with dimethyl ether, COC    -3.6                           H···O 2.31 Å
C/N=C/CBr with methanethiol, CS        -4.0                           H···H 2.75 Å
N#CCCBr with acetylene, C#C            -4.0                           H···C 2.86 Å
CC/C=[N+](/C)[O-] with furan, c1ccoc1  -5.2                           O···H 2.31 Å